# Reaction enthalpies from bond strengths, computed (gas phase, 298.15 K, bond dissociation enthalpies in kJ/mol, machine-learned potential, ±2 kJ/mol)

BrC=COc1ccccc1 + S -> Sc1ccccc1 + OC=CBr; broken C-O in BrC=COc1ccccc1 314.9, S-H in S 380.5; formed C-S in Sc1ccccc1 366.4, O-H in OC=CBr 354.6; ΔH 695.4 - 721.0 = -25.6 kJ/mol

CCC=CCc1ccccc1 + C -> CCc1ccccc1 + C=CCC; broken C-C in CCC=CCc1ccccc1 373.3, C-H in C 438.0; formed C-C in CCc1ccccc1 324.2, C-H in C=CCC 466.1; ΔH 811.3 - 790.3 = 21.0 kJ/mol

O=C(O)CN(O)C(=O)O + [H][H] -> O=CO + CN(O)C(=O)O; broken C-C in O=C(O)CN(O)C(=O)O 358.1, H-H in [H][H] 435.4; formed C-H in O=CO 411.6, C-H in CN(O)C(=O)O 395.2; ΔH 793.5 - 806.8 = -13.3 kJ/mol